Conformers (calculated, gas phase, atoms numbered as in the SMILES, hydrogens last, machine-learned potential, ±0.1 kcal/mol)

C#C[C@H]1C[C@H](CC(=O)c2ccncn2)[C@@H](N)CC[C@@H]1OC(F)(F)F

| conformer | shape | energy above the lowest (kcal/mol) |
| --- | --- | --- |
| 1 | C4-C5-C6-C7 168°; C5-C6-C7-O8 -9°; C6-C7-C9-C10 177°; C5-C15-N16-H36 -172°; C18-C19-O20-C21 124°; hydrogen bond N16-H···O8 2.19 Å | 0.00 |
| 2 | C4-C5-C6-C7 155°; C5-C6-C7-O8 -3°; C6-C7-C9-C10 179°; C5-C15-N16-H36 -62°; C18-C19-O20-C21 100° | 0.62 |
| 3 | C4-C5-C6-C7 160°; C5-C6-C7-O8 -3°; C6-C7-C9-C10 178°; C5-C15-N16-H36 -180°; C18-C19-O20-C21 102° | 1.06 |
| 4 | C4-C5-C6-C7 -65°; C5-C6-C7-O8 -83°; C6-C7-C9-C10 -169°; C5-C15-N16-H36 -67°; C18-C19-O20-C21 105° | 1.33 |
| 5 | C4-C5-C6-C7 74°; C5-C6-C7-O8 4°; C6-C7-C9-C10 179°; C5-C15-N16-H36 -50°; C18-C19-O20-C21 104° | 2.25 |

C#C[C@H]1C[C@H](C[C@H](O)COc2cnsn2)CSC[C@H]1C(N)=O

| conformer | shape | energy above the lowest (kcal/mol) |
| --- | --- | --- |
| 1 | C4-C5-C6-C7 52°; C5-C6-C7-O8 -177°; C6-C7-O8-H31 -153°; C6-C7-C9-O10 -156°; C7-C9-O10-C11 -84°; hydrogen bond O8-H···N15 1.95 Å | 0.00 |
| 2 | C4-C5-C6-C7 151°; C5-C6-C7-O8 42°; C6-C7-O8-H31 -101°; C6-C7-C9-O10 44°; C7-C9-O10-C11 84°; hydrogen bond O8-H···N15 1.97 Å | 0.96 |
| 3 | C4-C5-C6-C7 -60°; C5-C6-C7-O8 -65°; C6-C7-O8-H31 -172°; C6-C7-C9-O10 179°; C7-C9-O10-C11 -177° | 1.00 |
| 4 | C4-C5-C6-C7 57°; C5-C6-C7-O8 176°; C6-C7-O8-H31 -177°; C6-C7-C9-O10 176°; C7-C9-O10-C11 -180° | 3.08 |
| 5 | C4-C5-C6-C7 69°; C5-C6-C7-O8 -78°; C6-C7-O8-H31 -71°; C6-C7-C9-O10 62°; C7-C9-O10-C11 177° | 3.25 |

C#C[C@H]1C[C@H](C[C@H](O)COc2cnsn2)CSC[C@@H]1C(N)=O

| conformer | shape | energy above the lowest (kcal/mol) |
| --- | --- | --- |
| 1 | C4-C5-C6-C7 60°; C5-C6-C7-O8 172°; C6-C7-O8-H31 -64°; C6-C7-C9-O10 55°; C7-C9-O10-C11 -174° | 0.00 |
| 2 | C4-C5-C6-C7 -62°; C5-C6-C7-O8 -75°; C6-C7-O8-H31 82°; C6-C7-C9-O10 -67°; C7-C9-O10-C11 179° | 1.63 |
| 3 | C4-C5-C6-C7 171°; C5-C6-C7-O8 72°; C6-C7-O8-H31 -163°; C6-C7-C9-O10 -147°; C7-C9-O10-C11 -80°; hydrogen bond O8-H···N15 1.96 Å | 1.79 |
| 4 | C4-C5-C6-C7 55°; C5-C6-C7-O8 -178°; C6-C7-O8-H31 -177°; C6-C7-C9-O10 179°; C7-C9-O10-C11 -178° | 2.72 |
| 5 | C4-C5-C6-C7 -69°; C5-C6-C7-O8 -71°; C6-C7-O8-H31 -171°; C6-C7-C9-O10 177°; C7-C9-O10-C11 -175° | 3.15 |